Calculated bond dissociation enthalpies (isolated molecules, 298.15 K, machine-learned potential, ±0.6 kcal/mol)

N#Cc1ccc(Cc2ccccc2)nn1

bond,radicals formed,bond dissociation enthalpy (kcal/mol)
C-H,N#Cc1ccc([CH]c2ccccc2)nn1 + [H],82.1
C-C,N#Cc1cc[c]nn1 + [CH2]c1ccccc1,91.1
C-C,[CH2]c1ccc(C#N)nn1 + [c]1ccccc1,92.4
C-H,N#Cc1c[c]c(Cc2ccccc2)nn1 + [H],112.1
C-H,N#Cc1[c]cc(Cc2ccccc2)nn1 + [H],112.5
C-H,N#Cc1ccc(Cc2[c]cccc2)nn1 + [H],112.6
C-H,N#Cc1ccc(Cc2c[c]ccc2)nn1 + [H],112.8
C-H,N#Cc1ccc(Cc2cc[c]cc2)nn1 + [H],113.1
C-C,[C]#N + [c]1ccc(Cc2ccccc2)nn1,126.1

COC(=O)c1nc(-c2ccccc2)c[nH]1

bond,radicals formed,bond dissociation enthalpy (kcal/mol)
C-O,[CH3] + [O]C(=O)c1nc(-c2ccccc2)c[nH]1,90.0
N-H,COC(=O)C1=NC(c2ccccc2)=C[N]1 + [H],95.8
C-H,[CH2]OC(=O)c1nc(-c2ccccc2)c[nH]1 + [H],99.4
C-O,C[O] + O=[C]c1nc(-c2ccccc2)c[nH]1,101.6
C-H,COC(=O)c1nc(-c2[c]cccc2)c[nH]1 + [H],112.0
C-C,CO[C]=O + [c]1nc(-c2ccccc2)c[nH]1,112.3
C-H,COC(=O)c1nc(-c2c[c]ccc2)c[nH]1 + [H],112.5
C-H,COC(=O)c1nc(-c2cc[c]cc2)c[nH]1 + [H],112.9
C-H,COC(=O)c1nc(-c2ccccc2)[c][nH]1 + [H],119.9
C-C,COC(=O)c1n[c]c[nH]1 + [c]1ccccc1,124.8

C=CC(OC(=O)CC(F)(F)F)c1ccc(Cl)cc1

bond,radicals formed,bond dissociation enthalpy (kcal/mol)
C-O,C=C[CH]c1ccc(Cl)cc1 + [O]C(=O)CC(F)(F)F,69.3
C-H,C=C[C](OC(=O)CC(F)(F)F)c1ccc(Cl)cc1 + [H],83.0
C-C,[CH]=C + O=C(CC(F)(F)F)O[CH]c1ccc(Cl)cc1,87.8
C-C,C=C[CH]OC(=O)CC(F)(F)F + Clc1cc[c]cc1,88.2
C-C,C=CC(O[C]=O)c1ccc(Cl)cc1 + [CH2]C(F)(F)F,92.3
C-C,[CH2]C(=O)OC(C=C)c1ccc(Cl)cc1 + F[C](F)F,93.3
C-Cl,C=CC(OC(=O)CC(F)(F)F)c1cc[c]cc1 + [Cl],96.8
C-H,C=CC(OC(=O)[CH]C(F)(F)F)c1ccc(Cl)cc1 + [H],100.1
C-O,C=CC([O])c1ccc(Cl)cc1 + O=[C]CC(F)(F)F,101.0
C-H,C=[C]C(OC(=O)CC(F)(F)F)c1ccc(Cl)cc1 + [H],109.5
C-H,[CH]=CC(OC(=O)CC(F)(F)F)c1ccc(Cl)cc1 + [H],111.8
C-H,C=CC(OC(=O)CC(F)(F)F)c1[c]cc(Cl)cc1 + [H],113.4
C-H,C=CC(OC(=O)CC(F)(F)F)c1c[c]c(Cl)cc1 + [H],114.3
C-F,C=CC(OC(=O)C[C](F)F)c1ccc(Cl)cc1 + [F],126.1

CCC(C#N)C(=O)NCOC(C)=O

bond,radicals formed,bond dissociation enthalpy (kcal/mol)
C-C,CC[CH]C#N + CC(=O)OCN[C]=O,78.8
C-C,[CH2]C + CC(=O)OCNC(=O)[CH]C#N,80.6
C-O,[CH2]NC(=O)C(C#N)CC + CC([O])=O,85.0
C-H,CC[C](C#N)C(=O)NCOC(C)=O + [H],87.4
C-C,[CH3] + [CH2]C(C#N)C(=O)NCOC(C)=O,92.2
C-C,CCC(C#N)C(=O)NCO[C]=O + [CH3],95.6
C-H,[CH2]C(=O)OCNC(=O)C(C#N)CC + [H],98.5
C-H,CCC(C#N)C(=O)N[CH]OC(C)=O + [H],98.8
C-O,CCC(C#N)C(=O)NC[O] + C[C]=O,100.5
C-H,C[CH]C(C#N)C(=O)NCOC(C)=O + [H],100.5
C-N,CCC(C#N)C([NH])=O + [CH2]OC(C)=O,101.6
C-N,CCC([C]=O)C#N + CC(=O)OC[NH],101.8
C-H,[CH2]CC(C#N)C(=O)NCOC(C)=O + [H],102.2
N-H,CCC(C#N)C(=O)[N]COC(C)=O + [H],112.4
C-C,CC[CH]C(=O)NCOC(C)=O + [C]#N,112.8